Bond strengths of CC#Cc1cccs1 (2-propynylthiophene) (calculated, isolated molecules, 298.15 K, ±0.5 kcal/mol)

bond,radicals formed,bond dissociation enthalpy (kcal/mol)
C-H,[CH2]C#Cc1cccs1 + [H] (hydrogen atom),87.4
C-H,CC#Cc1c[c]cs1 + [H] (hydrogen atom),115.5
C-H,CC#Cc1[c]ccs1 + [H] (hydrogen atom),116.4
C-H,CC#Cc1cc[c]s1 + [H] (hydrogen atom),117.4
C-C,[CH3] (methyl radical) + [C]#Cc1cccs1,119.5
C-C,[C]#CC + [c]1cccs1,144.4